Calculated electron affinities of radicals (isolated molecules, 298.15 K, ±2 kJ/mol)

| radical | anion | electron affinity (kJ/mol) |
| --- | --- | --- |
| C=CCOCOC[S] | C=CCOCOC[S-] | 223.1 |
| CC#CCOCO[CH]C(C)=O | CC#CCOCO[CH-]C(C)=O | 148.9 |
| [CH2]C(=O)COCOCC#CC | [CH2-]C(=O)COCOCC#CC | 189.0 |
| CC#CCOCOC[CH]C(C)=O | CC#CCOCOC[CH-]C(C)=O | 193.6 |
| [CH2]C(=O)CCOCOCC#CC | [CH2-]C(=O)CCOCOCC#CC | 195.9 |
| [CH2]C(=O)CCOCOCC(=O)O | [CH2-]C(=O)CCOCOCC(=O)O | 248.0 |
| CC(=O)[CH]COCOCC(=O)O | CC(=O)[CH-]COCOCC(=O)O | 268.6 |
| CC(=O)CCOCO[CH]C(=O)O | CC(=O)CCOCO[CH-]C(=O)O | 171.4 |
| CC(=O)CCOCOCC([O])=O | CC(=O)CCOCOCC(=O)[O-] | 386.0 |